Conformers of CC(=O)Nc1c[nH]c(C(F)(F)F)n1 (computed, isolated molecules, atoms numbered as in the SMILES, hydrogens last, ±0.4 kJ/mol)

conformer: shape | energy above the lowest (kJ/mol)
1: C1-C2-N4-C5 179°; C2-N4-C5-C6 1°; N7-C8-C9-F10 -118° | 0.0
2: C1-C2-N4-C5 0°; C2-N4-C5-C6 0°; N7-C8-C9-F10 1° | 21.7
3: C1-C2-N4-C5 0°; C2-N4-C5-C6 -180°; N7-C8-C9-F10 0° | 25.4

19
CC(=O)Nc1c[nH]c(C(F)(F)F)n1 conformer 1, 0.0 kJ/mol
C -3.481 -1.218 0.674
C -2.346 -0.231 0.589
O -2.481 0.951 0.849
N -1.152 -0.749 0.178
C 0.006 -0.000 0.008
C 0.228 1.340 0.204
N 1.555 1.512 -0.118
C 2.042 0.306 -0.477
C 3.461 0.106 -0.895
F 3.559 -0.339 -2.145
F 4.098 -0.760 -0.112
F 4.117 1.277 -0.827
N 1.135 -0.640 -0.415
H -3.146 -2.253 0.658
H -4.148 -1.050 -0.170
H -4.038 -1.026 1.586
H -1.068 -1.729 -0.024
H -0.416 2.133 0.526
H 2.074 2.371 -0.090

19
CC(=O)Nc1c[nH]c(C(F)(F)F)n1 conformer 2, 21.7 kJ/mol
C -3.007 0.448 -0.069
C -2.568 -0.756 0.718
O -3.353 -1.494 1.278
N -1.220 -1.009 0.792
C -0.131 -0.343 0.249
C -0.017 0.783 -0.536
N 1.338 0.929 -0.742
C 1.950 -0.080 -0.095
C 3.434 -0.251 -0.099
F 3.994 0.741 -0.811
F 3.804 -1.402 -0.649
F 3.945 -0.207 1.127
N 1.102 -0.871 0.516
H -2.569 1.357 0.342
H -4.088 0.507 -0.013
H -2.700 0.356 -1.110
H -0.979 -1.826 1.331
H -0.724 1.469 -0.955
H 1.791 1.650 -1.273

19
CC(=O)Nc1c[nH]c(C(F)(F)F)n1 conformer 3, 25.4 kJ/mol
C 2.631 -0.577 0.460
C 2.450 -0.485 -1.026
O 3.360 -0.653 -1.813
N 1.196 -0.193 -1.530
C -0.020 0.042 -0.903
C -1.207 0.324 -1.543
N -2.124 0.477 -0.532
C -1.466 0.286 0.628
C -2.141 0.375 1.956
F -3.443 0.653 1.778
F -2.060 -0.765 2.636
F -1.624 1.334 2.718
N -0.193 0.021 0.449
H 3.672 -0.820 0.643
H 2.366 0.362 0.939
H 1.977 -1.336 0.883
H 1.194 -0.156 -2.537
H -1.465 0.424 -2.580
H -3.101 0.689 -0.627